Conformers of COC(=O)CNC(=O)[C@H](N)C#N (calculated, gas phase, atoms numbered as in the SMILES, hydrogens last, ±0.4 kJ/mol)

conformer,shape,energy above the lowest (kJ/mol)
1,C1-O2-C3-O4 0°; O2-C3-C5-N6 178°; C3-C5-N6-C7 -174°; C5-N6-C7-O8 -1°; N6-C7-C9-N10 -15°,0.00
2,C1-O2-C3-O4 1°; O2-C3-C5-N6 175°; C3-C5-N6-C7 -80°; C5-N6-C7-O8 -16°; N6-C7-C9-N10 -31°; hydrogen bond N6-H···N10 2.17 Å,1.24
3,C1-O2-C3-O4 0°; O2-C3-C5-N6 179°; C3-C5-N6-C7 -179°; C5-N6-C7-O8 0°; N6-C7-C9-N10 149°,2.04
4,C1-O2-C3-O4 0°; O2-C3-C5-N6 -178°; C3-C5-N6-C7 165°; C5-N6-C7-O8 1°; N6-C7-C9-N10 19°,4.01
5,C1-O2-C3-O4 -3°; O2-C3-C5-N6 -4°; C3-C5-N6-C7 -76°; C5-N6-C7-O8 -9°; N6-C7-C9-N10 -24°,7.42